## Calculated heats of reaction (isolated molecules, 298.15 K, machine-learned potential, ±0.8 kcal/mol)

{"reaction": "CC(C)(C)C([Si](C)(C)c1ncn[nH]1)S(N)(=O)=O + ClCl ⇌ CC(C)(C)C(Cl)([Si](C)(C)c1ncn[nH]1)S(N)(=O)=O + Cl", "type": "chlorination of a saturated carbon", "heat_of_reaction_kcal_per_mol": -23.3, "gibbs_energy_of_reaction_kcal_per_mol": -21.8}
{"reaction": "CC(C)(C)C([Si](C)(C)c1ncn[nH]1)S(N)(=O)=O + ClCl ⇌ CC(C)(C)C([Si](C)(C)c1nc(Cl)n[nH]1)S(N)(=O)=O + Cl", "type": "chlorination of the aromatic ring", "heat_of_reaction_kcal_per_mol": -27.4, "gibbs_energy_of_reaction_kcal_per_mol": -26.6}
{"reaction": "CC(=O)NCC(C)NC(C)=O + O ⇌ CC(=O)NCC(C)N + CC(=O)O", "type": "hydrolysis of the C(=O)-N bond", "heat_of_reaction_kcal_per_mol": 7.3, "gibbs_energy_of_reaction_kcal_per_mol": 5.4}
{"reaction": "CC(=O)NCC(C)NC(C)=O + O ⇌ CC(=O)NC(C)CN + CC(=O)O", "type": "hydrolysis of the C(=O)-N bond", "heat_of_reaction_kcal_per_mol": 7.6, "gibbs_energy_of_reaction_kcal_per_mol": 5.9}
{"reaction": "Nc1ccc2nc([N+](=O)[O-])[nH]c2c1 + 3 [H][H] ⇌ Nc1ccc2nc(N)[nH]c2c1 + 2 O", "type": "reduction of the nitro group with hydrogen", "heat_of_reaction_kcal_per_mol": -116.6, "gibbs_energy_of_reaction_kcal_per_mol": -113.6}
{"reaction": "Nc1ccc2nc([N+](=O)[O-])[nH]c2c1 + ClCl ⇌ Nc1ccc2nc([N+](=O)[O-])[nH]c2c1Cl + Cl", "type": "chlorination of the aromatic ring", "heat_of_reaction_kcal_per_mol": -29.8, "gibbs_energy_of_reaction_kcal_per_mol": -29.3}
{"reaction": "C=C(C)c1ccc(SC)cc1 + Br ⇌ CSc1ccc(C(C)(C)Br)cc1", "type": "addition of hydrogen bromide to the C=C bond", "heat_of_reaction_kcal_per_mol": -15.8, "gibbs_energy_of_reaction_kcal_per_mol": -4.5}
{"reaction": "C=C(C)c1ccc(SC)cc1 + O[N+](=O)[O-] ⇌ C=C(C)c1ccc(SC)c([N+](=O)[O-])c1 + O", "type": "nitration of the aromatic ring with nitric acid", "heat_of_reaction_kcal_per_mol": -25.4, "gibbs_energy_of_reaction_kcal_per_mol": -24.1}